Vibrations, calculated (isolated molecules, harmonic)

CC(=O)CC(=O)N(C)C[S@](C)=O, C7H13NO3S

Vibrational wavenumbers, cm⁻¹: 64, 80, 94, 99, 120, 124, 134, 153, 170, 205, 241, 285, 299, 360, 371, 419, 436, 460, 478, 548, 614, 650, 698, 717, 787, 839, 900, 918, 950, 991, 995, 1044, 1054, 1102, 1130, 1148, 1173, 1221, 1273, 1292, 1294, 1322, 1336, 1404, 1427, 1454, 1458, 1463, 1477, 1481, 1484, 1490, 1494, 1525, 1733, 1766, 3038, 3039, 3046, 3057, 3075, 3114, 3125, 3138, 3143, 3149, 3163, 3169, 3177
Zero-point energy: 126.8 kcal/mol
Entropy at 298.15 K (vibrations below 60 cm^-1 counted as 60): 492.6 J/(mol K)
Rotational constants (GHz): 0.951, 0.866, 0.574

CC(=O)CC(=O)N(C)C[N+](=O)[O-], C6H10N2O4

Vibrational wavenumbers, cm⁻¹: 30, 42, 69, 71, 93, 121, 129, 157, 175, 302, 353, 370, 398, 420, 476, 541, 545, 561, 614, 687, 728, 804, 825, 893, 906, 980, 1037, 1043, 1082, 1138, 1154, 1201, 1244, 1278, 1288, 1346, 1358, 1406, 1408, 1430, 1455, 1470, 1473, 1483, 1492, 1503, 1536, 1629, 1740, 1777, 3046, 3048, 3084, 3118, 3119, 3120, 3149, 3170, 3183, 3197
Zero-point energy: 107.9 kcal/mol
Entropy at 298.15 K (vibrations below 60 cm^-1 counted as 60): 478.0 J/(mol K)
Rotational constants (GHz): 1.561, 0.617, 0.602